## Reaction enthalpies from bond strengths (calculated, gas phase, 298.15 K, bond dissociation enthalpies in kJ/mol, machine-learned potential, ±3 kJ/mol)

CS(=O)(=O)C(CCC(=O)O)CCc1ccccc1 + CCl → C + CS(=O)(=O)C(CCC(=O)O)CCc1cccc(Cl)c1
Broken: H-C in CS(=O)(=O)C(CCC(=O)O)CCc1ccccc1 471, C-Cl in CCl 350
Formed: H-C in C 438, C-Cl in CS(=O)(=O)C(CCC(=O)O)CCc1cccc(Cl)c1 396
ΔH = 821 - 834 = -13 kJ/mol